Computed proton affinities of [SiH3]NC(=S)NS (isolated molecules, 298.15 K, from a machine-learned potential, ±1.8 kJ/mol):

{"ion_formed": "[SiH3]NC(=[SH+])NS", "atom": "S", "proton_affinity_kj_per_mol": 884}